Relaxed molecules: computed positions (Å); atoms in the order of the SMILES, hydrogens last

N#CCCOC(=O)OCC(=O)O

Bonds of each atom but hydrogen, with their lengths:
N1: C2 1.155
C2: N1 1.155, C3 1.461
C3: C2 1.461, C4 1.524, H13 1.089, H14 1.089
C4: C3 1.524, O5 1.431, H15 1.087, H16 1.085
O5: C4 1.431, C6 1.331
C6: O5 1.331, O7 1.202, O8 1.335
O7: C6 1.202
O8: C6 1.335, C9 1.415
C9: O8 1.415, C10 1.512, H17 1.087, H18 1.086
C10: C9 1.512, O11 1.197, O12 1.343
O11: C10 1.197
O12: C10 1.343, H19 0.966

Angles: N1–C2–C3 178°, C2–C3–C4 110°, C3–C4–O5 110°, C4–O5–C6 114°, O5–C6–O7 126°, O5–C6–O8 108°, O7–C6–O8 126°, C6–O8–C9 113°, O8–C9–C10 111°, C9–C10–O11 125°, C9–C10–O12 110°, O11–C10–O12 125°

N1: at (-0.235, 3.808, -3.422)
C2: at (0.081, 2.811, -2.931)
C3: at (0.433, 1.539, -2.304)
C4: at (-0.814, 0.868, -1.742)
O5: at (-0.494, -0.431, -1.235)
C6: at (0.061, -0.430, -0.025)
O7: at (0.350, 0.539, 0.624)
O8: at (0.266, -1.699, 0.334)
C9: at (0.746, -1.839, 1.658)
C10: at (-0.348, -1.541, 2.659)
O11: at (-1.482, -1.272, 2.388)
O12: at (0.136, -1.637, 3.908)
H13: at (0.899, 0.895, -3.048)
H14: at (1.147, 1.724, -1.503)
H15: at (-1.254, 1.473, -0.953)
H16: at (-1.544, 0.691, -2.525)
H17: at (1.592, -1.183, 1.848)
H18: at (1.056, -2.875, 1.761)
H19: at (-0.596, -1.444, 4.508)

COCCC(=O)/C=C/c1ccc(C(F)(F)F)cc1

Bonds of each atom but hydrogen, with their lengths:
C1: O2 1.409, H19 1.094, H20 1.085, H21 1.095
O2: C1 1.409, C3 1.411
C3: O2 1.411, C4 1.511, H22 1.094, H23 1.094
C4: C3 1.511, C5 1.511, H24 1.092, H25 1.092
C5: C4 1.511, O6 1.219, C7 1.476
O6: C5 1.219
C7: C5 1.476, C8 1.342, H26 1.082
C8: C7 1.342, C9 1.465, H27 1.084
C9: C8 1.465, C10 1.398, C18 1.399
C10: C9 1.398, C11 1.387, H28 1.082
C11: C10 1.387, C12 1.390, H29 1.080
C12: C11 1.390, C13 1.500, C17 1.392
C13: C12 1.500, F14 1.335, F15 1.341, F16 1.337
F14: C13 1.335
F15: C13 1.341
F16: C13 1.337
C17: C12 1.392, C18 1.386, H30 1.080
C18: C9 1.399, C17 1.386, H31 1.080

Angles: C1–O2–C3 111°, O2–C3–C4 107°, C3–C4–C5 112°, C4–C5–O6 121°, C4–C5–C7 119°, O6–C5–C7 119°, C5–C7–C8 124°, C7–C8–C9 126°, C8–C9–C10 119°, C8–C9–C18 123°, C10–C9–C18 119°, C9–C10–C11 121°, C10–C11–C12 119°, C11–C12–C13 119°, C11–C12–C17 120°, C13–C12–C17 120°, C12–C13–F14 112°, C12–C13–F15 111°, C12–C13–F16 112°, F14–C13–F15 107°, F14–C13–F16 108°, F15–C13–F16 107°, C12–C17–C18 120°, C9–C18–C17 121°

C1: at (3.384, -1.478, -5.097)
O2: at (2.437, -1.004, -4.168)
C3: at (2.677, -1.524, -2.879)
C4: at (1.648, -0.919, -1.952)
C5: at (1.804, -1.406, -0.530)
O6: at (2.677, -2.200, -0.226)
C7: at (0.882, -0.908, 0.510)
C8: at (-0.095, -0.017, 0.282)
C9: at (-1.029, 0.520, 1.275)
C10: at (-1.901, 1.541, 0.887)
C11: at (-2.800, 2.095, 1.787)
C12: at (-2.836, 1.625, 3.095)
C13: at (-3.845, 2.193, 4.049)
F14: at (-3.507, 1.980, 5.323)
F15: at (-5.055, 1.644, 3.867)
F16: at (-3.991, 3.512, 3.886)
C17: at (-1.981, 0.603, 3.498)
C18: at (-1.084, 0.057, 2.594)
H19: at (4.396, -1.171, -4.817)
H20: at (3.134, -1.052, -6.063)
H21: at (3.356, -2.570, -5.166)
H22: at (3.688, -1.272, -2.544)
H23: at (2.598, -2.615, -2.882)
H24: at (0.644, -1.158, -2.309)
H25: at (1.733, 0.169, -1.973)
H26: at (1.068, -1.318, 1.494)
H27: at (-0.224, 0.371, -0.722)
H28: at (-1.871, 1.905, -0.131)
H29: at (-3.464, 2.889, 1.478)
H30: at (-2.016, 0.242, 4.515)
H31: at (-0.428, -0.738, 2.918)

COc1ccc(CS(C)(=O)=O)cc1

Bonds of each atom but hydrogen, with their lengths:
C1: O2 1.415, H14 1.085, H15 1.091, H16 1.091
O2: C1 1.415, C3 1.358
C3: O2 1.358, C4 1.393, C13 1.396
C4: C3 1.393, C5 1.393, H17 1.078
C5: C4 1.393, C6 1.390, H18 1.081
C6: C5 1.390, C7 1.498, C12 1.398
C7: C6 1.498, S8 1.787, H19 1.091, H20 1.089
S8: C7 1.787, C9 1.766, O10 1.434, O11 1.435
C9: S8 1.766, H21 1.087, H22 1.086, H23 1.086
O10: S8 1.434
O11: S8 1.435
C12: C6 1.398, C13 1.384, H24 1.083
C13: C3 1.396, C12 1.384, H25 1.081

Angles: C1–O2–C3 117°, O2–C3–C4 124°, O2–C3–C13 116°, C4–C3–C13 120°, C3–C4–C5 120°, C4–C5–C6 121°, C5–C6–C7 121°, C5–C6–C12 118°, C7–C6–C12 120°, C6–C7–S8 114°, C7–S8–C9 104°, C7–S8–O10 107°, C7–S8–O11 108°, C9–S8–O10 108°, C9–S8–O11 108°, O10–S8–O11 120°, C6–C12–C13 121°, C3–C13–C12 120°

C1: at (-1.225, -0.443, 4.020)
O2: at (-1.708, -0.960, 2.795)
C3: at (-0.913, -0.808, 1.705)
C4: at (0.328, -0.176, 1.719)
C5: at (1.062, -0.076, 0.539)
C6: at (0.577, -0.595, -0.656)
C7: at (1.346, -0.455, -1.934)
S8: at (1.411, 1.221, -2.552)
C9: at (-0.283, 1.712, -2.644)
O10: at (1.940, 1.166, -3.884)
O11: at (2.054, 2.037, -1.562)
C12: at (-0.670, -1.228, -0.651)
C13: at (-1.410, -1.337, 0.513)
H14: at (-1.989, -0.664, 4.758)
H15: at (-0.289, -0.924, 4.309)
H16: at (-1.076, 0.636, 3.962)
H17: at (0.734, 0.239, 2.627)
H18: at (2.016, 0.433, 0.550)
H19: at (2.401, -0.708, -1.823)
H20: at (0.926, -1.062, -2.734)
H21: at (-0.808, 1.058, -3.336)
H22: at (-0.721, 1.676, -1.651)
H23: at (-0.268, 2.730, -3.022)
H24: at (-1.063, -1.645, -1.570)
H25: at (-2.372, -1.829, 0.524)

C=CC(C=C)O/C=C\COC

Bonds of each atom but hydrogen, with their lengths:
C1: C2 1.331, H12 1.079, H13 1.079
C2: C1 1.331, C3 1.499, H14 1.084
C3: C2 1.499, C4 1.502, O6 1.426, H15 1.096
C4: C3 1.502, C5 1.331, H16 1.084
C5: C4 1.331, H17 1.082, H18 1.080
O6: C3 1.426, C7 1.361
C7: O6 1.361, C8 1.333, H19 1.085
C8: C7 1.333, C9 1.496, H20 1.080
C9: C8 1.496, O10 1.422, H21 1.094, H22 1.088
O10: C9 1.422, C11 1.410
C11: O10 1.410, H23 1.095, H24 1.086, H25 1.093

Angles: C1–C2–C3 125°, C2–C3–C4 111°, C2–C3–O6 108°, C4–C3–O6 111°, C3–C4–C5 123°, C3–O6–C7 115°, O6–C7–C8 122°, C7–C8–C9 124°, C8–C9–O10 113°, C9–O10–C11 112°

C1: at (-1.900, 1.382, 1.470)
C2: at (-0.729, 1.167, 2.064)
C3: at (0.471, 0.559, 1.403)
C4: at (1.631, 1.513, 1.418)
C5: at (2.771, 1.272, 2.062)
O6: at (0.118, 0.216, 0.065)
C7: at (1.014, -0.585, -0.573)
C8: at (0.824, -1.002, -1.825)
C9: at (-0.367, -0.652, -2.660)
O10: at (-1.271, -1.740, -2.804)
C11: at (-1.972, -2.001, -1.609)
H12: at (-2.716, 1.833, 2.013)
H13: at (-2.061, 1.107, 0.439)
H14: at (-0.575, 1.450, 3.099)
H15: at (0.755, -0.351, 1.943)
H16: at (1.482, 2.435, 0.868)
H17: at (2.920, 0.350, 2.609)
H18: at (3.580, 1.988, 2.066)
H19: at (1.890, -0.865, 0.002)
H20: at (1.571, -1.660, -2.244)
H21: at (-0.888, 0.210, -2.232)
H22: at (-0.057, -0.400, -3.672)
H23: at (-2.566, -1.132, -1.308)
H24: at (-2.633, -2.840, -1.803)
H25: at (-1.293, -2.255, -0.791)

Nc1ccc(CCC(=O)O)cc1

Bonds of each atom but hydrogen, with their lengths:
N1: C2 1.400, H13 1.005, H14 1.008
C2: N1 1.400, C3 1.396, C12 1.395
C3: C2 1.396, C4 1.388, H15 1.083
C4: C3 1.388, C5 1.394, H16 1.084
C5: C4 1.394, C6 1.506, C11 1.393
C6: C5 1.506, C7 1.527, H17 1.090, H18 1.092
C7: C6 1.527, C8 1.504, H19 1.092, H20 1.088
C8: C7 1.504, O9 1.204, O10 1.348
O9: C8 1.204
O10: C8 1.348, H21 0.965
C11: C5 1.393, C12 1.389, H22 1.082
C12: C2 1.395, C11 1.389, H23 1.083

Angles: N1–C2–C3 121°, N1–C2–C12 121°, C3–C2–C12 119°, C2–C3–C4 120°, C3–C4–C5 122°, C4–C5–C6 121°, C4–C5–C11 118°, C6–C5–C11 122°, C5–C6–C7 112°, C6–C7–C8 112°, C7–C8–O9 126°, C7–C8–O10 112°, O9–C8–O10 122°, C5–C11–C12 121°, C2–C12–C11 121°

N1: at (2.192, -3.060, -1.010)
C2: at (1.188, -2.126, -0.729)
C3: at (0.593, -1.390, -1.755)
C4: at (-0.361, -0.426, -1.462)
C5: at (-0.751, -0.161, -0.150)
C6: at (-1.756, 0.920, 0.148)
C7: at (-1.117, 2.305, 0.213)
C8: at (-0.258, 2.480, 1.435)
O9: at (-0.397, 1.900, 2.481)
O10: at (0.698, 3.412, 1.248)
C11: at (-0.148, -0.897, 0.868)
C12: at (0.807, -1.865, 0.587)
H13: at (2.280, -3.783, -0.317)
H14: at (2.132, -3.455, -1.935)
H15: at (0.879, -1.575, -2.783)
H16: at (-0.817, 0.126, -2.276)
H17: at (-2.256, 0.716, 1.095)
H18: at (-2.521, 0.931, -0.631)
H19: at (-1.884, 3.081, 0.266)
H20: at (-0.516, 2.508, -0.671)
H21: at (1.174, 3.483, 2.085)
H22: at (-0.423, -0.703, 1.896)
H23: at (1.264, -2.423, 1.395)

Cc1ccc(CN(C=O)CBr)cc1

Bonds of each atom but hydrogen, with their lengths:
C1: C2 1.502, H14 1.091, H15 1.088, H16 1.088
C2: C1 1.502, C3 1.397, C13 1.393
C3: C2 1.397, C4 1.387, H17 1.083
C4: C3 1.387, C5 1.396, H18 1.082
C5: C4 1.396, C6 1.502, C12 1.392
C6: C5 1.502, N7 1.461, H19 1.092, H20 1.087
N7: C6 1.461, C8 1.371, C10 1.406
C8: N7 1.371, O9 1.208, H21 1.100
O9: C8 1.208
C10: N7 1.406, Br11 1.989, H22 1.084, H23 1.083
Br11: C10 1.989
C12: C5 1.392, C13 1.392, H24 1.083
C13: C2 1.393, C12 1.392, H25 1.082

Angles: C1–C2–C3 121°, C1–C2–C13 121°, C3–C2–C13 118°, C2–C3–C4 121°, C3–C4–C5 121°, C4–C5–C6 120°, C4–C5–C12 119°, C6–C5–C12 121°, C5–C6–N7 112°, C6–N7–C8 120°, C6–N7–C10 119°, C8–N7–C10 120°, N7–C8–O9 125°, N7–C10–Br11 113°, C5–C12–C13 121°, C2–C13–C12 121°

C1: at (-0.133, 0.334, -4.016)
C2: at (0.011, 0.020, -2.554)
C3: at (-1.043, -0.556, -1.841)
C4: at (-0.908, -0.873, -0.497)
C5: at (0.291, -0.624, 0.173)
C6: at (0.423, -0.946, 1.634)
N7: at (-0.286, 0.022, 2.468)
C8: at (-1.116, -0.414, 3.468)
O9: at (-1.427, -1.566, 3.656)
C10: at (0.094, 1.374, 2.407)
Br11: at (1.873, 1.716, 3.229)
C12: at (1.343, -0.047, -0.532)
C13: at (1.204, 0.271, -1.880)
H14: at (0.034, -0.558, -4.621)
H15: at (-1.132, 0.701, -4.241)
H16: at (0.588, 1.086, -4.329)
H17: at (-1.977, -0.760, -2.349)
H18: at (-1.735, -1.320, 0.039)
H19: at (1.475, -0.951, 1.927)
H20: at (-0.007, -1.916, 1.870)
H21: at (-1.498, 0.417, 4.080)
H22: at (0.210, 1.713, 1.384)
H23: at (-0.596, 1.999, 2.961)
H24: at (2.277, 0.155, -0.022)
H25: at (2.032, 0.722, -2.411)

C[S@](=O)[C@H]1CC[C@@H](C(F)(F)F)C1

Bonds of each atom but hydrogen, with their lengths:
C1: S2 1.797, H13 1.087, H14 1.089, H15 1.086
S2: C1 1.797, O3 1.482, C4 1.813
O3: S2 1.482
C4: S2 1.813, C5 1.539, C12 1.542, H16 1.090
C5: C4 1.539, C6 1.527, H17 1.091, H18 1.089
C6: C5 1.527, C7 1.527, H19 1.088, H20 1.090
C7: C6 1.527, C8 1.503, C12 1.533, H21 1.091
C8: C7 1.503, F9 1.339, F10 1.341, F11 1.339
F9: C8 1.339
F10: C8 1.341
F11: C8 1.339
C12: C4 1.542, C7 1.533, H22 1.087, H23 1.093

Angles: C1–S2–O3 106°, C1–S2–C4 96°, O3–S2–C4 107°, S2–C4–C5 109°, S2–C4–C12 110°, C5–C4–C12 106°, C4–C5–C6 105°, C5–C6–C7 102°, C6–C7–C8 114°, C6–C7–C12 104°, C8–C7–C12 113°, C7–C8–F9 112°, C7–C8–F10 112°, C7–C8–F11 112°, F9–C8–F10 107°, F9–C8–F11 107°, F10–C8–F11 107°, C4–C12–C7 105°

C1: at (2.656, 0.485, 1.574)
S2: at (2.222, -0.319, 0.027)
O3: at (3.252, 0.090, -0.957)
C4: at (0.741, 0.673, -0.306)
C5: at (0.205, 0.312, -1.703)
C6: at (-0.954, -0.645, -1.436)
C7: at (-1.583, -0.042, -0.182)
C8: at (-2.569, -0.942, 0.508)
F9: at (-2.028, -2.114, 0.865)
F10: at (-3.050, -0.379, 1.626)
F11: at (-3.617, -1.217, -0.279)
C12: at (-0.377, 0.315, 0.694)
H13: at (1.867, 0.344, 2.309)
H14: at (2.826, 1.541, 1.372)
H15: at (3.574, 0.019, 1.921)
H16: at (1.062, 1.713, -0.248)
H17: at (-0.163, 1.218, -2.187)
H18: at (0.983, -0.102, -2.343)
H19: at (-1.650, -0.719, -2.269)
H20: at (-0.580, -1.644, -1.211)
H21: at (-2.134, 0.862, -0.447)
H22: at (-0.588, 1.119, 1.395)
H23: at (-0.093, -0.565, 1.276)

CC(=O)CN(C)C(=O)CC=O

Bonds of each atom but hydrogen, with their lengths:
C1: C2 1.502, H12 1.091, H13 1.091, H14 1.086
C2: C1 1.502, O3 1.208, C4 1.527
O3: C2 1.208
C4: C2 1.527, N5 1.440, H15 1.089, H16 1.092
N5: C4 1.440, C6 1.453, C7 1.363
C6: N5 1.453, H17 1.090, H18 1.084, H19 1.089
C7: N5 1.363, O8 1.221, C9 1.518
O8: C7 1.221
C9: C7 1.518, C10 1.511, H20 1.086, H21 1.089
C10: C9 1.511, O11 1.206, H22 1.102
O11: C10 1.206

Angles: C1–C2–O3 123°, C1–C2–C4 116°, O3–C2–C4 121°, C2–C4–N5 112°, C4–N5–C6 116°, C4–N5–C7 115°, C6–N5–C7 124°, N5–C7–O8 122°, N5–C7–C9 118°, O8–C7–C9 121°, C7–C9–C10 110°, C9–C10–O11 124°

C1: at (-0.767, 2.278, 2.286)
C2: at (-0.151, 1.329, 1.298)
O3: at (0.770, 1.632, 0.577)
C4: at (-0.769, -0.066, 1.245)
N5: at (-0.273, -0.835, 0.133)
C6: at (0.987, -1.528, 0.341)
C7: at (-0.743, -0.448, -1.087)
O8: at (-1.646, 0.367, -1.195)
C9: at (-0.091, -1.055, -2.316)
C10: at (1.216, -0.353, -2.605)
O11: at (2.272, -0.927, -2.708)
H12: at (-0.937, 1.787, 3.245)
H13: at (-1.738, 2.595, 1.903)
H14: at (-0.128, 3.147, 2.415)
H15: at (-1.851, 0.035, 1.176)
H16: at (-0.534, -0.586, 2.176)
H17: at (1.799, -0.820, 0.510)
H18: at (1.239, -2.139, -0.518)
H19: at (0.892, -2.180, 1.208)
H20: at (0.083, -2.124, -2.233)
H21: at (-0.776, -0.853, -3.138)
H22: at (1.149, 0.742, -2.712)